## Calculated tautomers (isolated molecules, 298.15 K, from a machine-learned potential, ±1.7 kJ/mol)

tautomer A       tautomer B       ΔH (A to B) (kJ/mol)  ΔG (A to B) (kJ/mol)  B at equilibrium (%)
C#CC(N)C(O)=NCF  C#CC(N)C(=O)NCF  -57.2                 -58.1                 >99
C#CC(=N)C(O)NCF  C#CC(N)C(=O)NCF  -74.0                 -75.1                 >99
C#CC(N)=C(O)NCF  C#CC(N)C(=O)NCF  -64.9                 -65.5                 >99